Calculated bond strengths (gas phase, 298.15 K, ±1.5 kJ/mol)

**CPCl**

bond,radicals formed,bond dissociation enthalpy (kJ/mol)
C-P,[CH3] (methyl radical) + [PH]Cl,300
Cl-P,C[PH] + [Cl] (chlorine atom),344
C-H,[CH2]PCl + [H] (hydrogen atom),415
P-H,C[P]Cl + [H] (hydrogen atom),320

**CPN**

bond,radicals formed,bond dissociation enthalpy (kJ/mol)
C-P,[CH3] (methyl radical) + N[PH],291
N-P,C[PH] + [NH2] (amino radical),333
C-H,[CH2]PN + [H] (hydrogen atom),406
P-H,C[P]N + [H] (hydrogen atom),319
N-H,CP[NH] + [H] (hydrogen atom),389

**CPNC(C)=O**

bond,radicals formed,bond dissociation enthalpy (kJ/mol)
C-P,[CH3] (methyl radical) + CC(=O)N[PH],300
N-P,C[PH] + CC([NH])=O,365
C-N,CP[NH] + C[C]=O (acetyl radical),364
C-C,CPN[C]=O + [CH3] (methyl radical),365
C-H,[CH2]PNC(C)=O + [H] (hydrogen atom),417
P-H,C[P]NC(C)=O + [H] (hydrogen atom),326
N-H,CP[N]C(C)=O + [H] (hydrogen atom),404
C-H,[CH2]C(=O)NPC + [H] (hydrogen atom),411